**Conformers (computed, gas phase, atoms numbered as in the SMILES, hydrogens last, machine-learned potential, ±0.4 kJ/mol)**

**C[P@](C[C@H](O)N1CCCCC1)NS(=O)(=O)[C@@H]1C[C@@]1(C)F**

conformer: shape | ΔE (kJ/mol)
1: C1-P2-C3-C4 -156°; P2-C3-C4-O5 -60°; C3-C4-O5-H27 -173°; C3-C4-N6-C7 51°; C1-P2-N12-S13 49°; C4 on N6 equatorial | 0.00
2: C1-P2-C3-C4 -165°; P2-C3-C4-O5 81°; C3-C4-O5-H27 158°; C3-C4-N6-C7 -62°; C1-P2-N12-S13 -113°; C4 on N6 equatorial; hydrogen bond N12-H···O5 2.13 Å | 5.56
3: C1-P2-C3-C4 -38°; P2-C3-C4-O5 -50°; C3-C4-O5-H27 -82°; C3-C4-N6-C7 -168°; C1-P2-N12-S13 -167°; C4 on N6 equatorial; hydrogen bond N12-H···O5 2.15 Å | 6.80
4: C1-P2-C3-C4 -176°; P2-C3-C4-O5 -75°; C3-C4-O5-H27 178°; C3-C4-N6-C7 -78°; C1-P2-N12-S13 -142°; C4 on N6 equatorial | 8.62
5: C1-P2-C3-C4 97°; P2-C3-C4-O5 63°; C3-C4-O5-H27 -59°; C3-C4-N6-C7 -65°; C1-P2-N12-S13 -115°; C4 on N6 equatorial | 12.79

**C=Cc1cnnc(C(C)(C)C)n1**

1: C1-C2-C3-C4 180°; N6-C7-C8-C9 -66° | 0.00
2: C1-C2-C3-C4 9°; N6-C7-C8-C9 -64° | 3.12

**C=C(C)c1ccc(CC(=O)O)o1**

1: C1-C2-C4-C5 -180°; C6-C7-C8-C9 106°; C7-C8-C9-O10 -11°; C8-C9-O11-H22 179° | 0.00
2: C1-C2-C4-C5 14°; C6-C7-C8-C9 109°; C7-C8-C9-O10 -10°; C8-C9-O11-H22 179° | 6.17
3: C1-C2-C4-C5 -177°; C6-C7-C8-C9 -109°; C7-C8-C9-O10 142°; C8-C9-O11-H22 4° | 7.72

**CC(=O)C(=O)CC(=O)O**

1: C1-C2-C4-O5 26°; C2-C4-C6-C7 65°; C4-C6-C7-O8 4°; C6-C7-O9-H15 -180° | 0.00
2: C1-C2-C4-O5 -8°; C2-C4-C6-C7 -60°; C4-C6-C7-O8 157°; C6-C7-O9-H15 -179° | 4.65
3: C1-C2-C4-O5 -1°; C2-C4-C6-C7 -179°; C4-C6-C7-O8 -98°; C6-C7-O9-H15 -177° | 5.23
4: C1-C2-C4-O5 0°; C2-C4-C6-C7 180°; C4-C6-C7-O8 -179°; C6-C7-O9-H15 -1°; hydrogen bond O9-H···O5 1.77 Å | 11.00

**C=C/C=C(/C(=O)c1ccco1)[N+](=O)[O-]**

1: C1-C2-C3-C4 179°; C3-C4-C5-O6 25°; C4-C5-C7-C8 -171°; C3-C4-N12-O13 48° | 0.00
2: C1-C2-C3-C4 178°; C3-C4-C5-O6 22°; C4-C5-C7-C8 12°; C3-C4-N12-O13 -124° | 4.69
3: C1-C2-C3-C4 -180°; C3-C4-C5-O6 164°; C4-C5-C7-C8 172°; C3-C4-N12-O13 -73° | 6.32
4: C1-C2-C3-C4 179°; C3-C4-C5-O6 -144°; C4-C5-C7-C8 22°; C3-C4-N12-O13 53° | 10.32
5: C1-C2-C3-C4 -38°; C3-C4-C5-O6 -14°; C4-C5-C7-C8 172°; C3-C4-N12-O13 110° | 18.23